**Reaction enthalpies from bond strengths (calculated, isolated molecules, 298.15 K, bond dissociation enthalpies in kJ/mol, from a machine-learned potential, ±3 kJ/mol)**

O=C(OCCl)C(O)c1ccccc1 + CCl (chloromethane) → COCCl + O=C(Cl)C(O)c1ccccc1
Broken: O-C in O=C(OCCl)C(O)c1ccccc1 409.3, C-Cl in CCl (chloromethane) 349.7
Formed: O-C in COCCl 351.9, C-Cl in O=C(Cl)C(O)c1ccccc1 355.3
ΔH = 759.0 - 707.2 = 51.8 kJ/mol